Relaxed molecules: computed positions (Å); atoms in the order of the SMILES, hydrogens last

# C[S@](=O)c1ccc(CC#N)cc1

21
C[S@](=O)c1ccc(CC#N)cc1
C -2.154 1.533 -2.311
S -2.792 0.332 -1.131
O -3.623 1.095 -0.172
C -1.226 0.009 -0.324
C -0.273 -0.800 -0.928
C 0.924 -1.058 -0.268
C 1.156 -0.521 0.995
C 2.434 -0.788 1.764
C 3.440 -1.514 0.992
N 4.220 -2.090 0.364
C 0.180 0.275 1.593
C -1.016 0.541 0.941
H -3.000 1.863 -2.909
H -1.405 1.059 -2.942
H -1.730 2.364 -1.752
H -0.458 -1.236 -1.901
H 1.673 -1.682 -0.738
H 2.214 -1.368 2.662
H 2.873 0.153 2.094
H 0.355 0.688 2.579
H -1.792 1.145 1.392

# C=C[C@H](C=O)OC/C=C/C(F)F

22
C=C[C@H](C=O)OC/C=C/C(F)F
C 1.387 -1.133 2.389
C 1.640 -1.226 1.086
C 0.571 -1.255 0.037
C 0.368 -2.690 -0.437
O 0.493 -3.054 -1.578
O 0.955 -0.401 -1.010
C -0.107 -0.036 -1.865
C -0.931 1.091 -1.319
C -0.647 1.762 -0.207
C -1.514 2.863 0.281
F -0.790 4.004 0.436
F -2.014 2.557 1.514
H 0.376 -1.039 2.760
H 2.186 -1.142 3.116
H 2.654 -1.307 0.713
H -0.379 -0.940 0.491
H 0.090 -3.393 0.369
H 0.347 0.265 -2.808
H -0.746 -0.896 -2.083
H -1.810 1.357 -1.898
H 0.226 1.532 0.391
H -2.354 3.080 -0.377